Bond lengths and angles (calculated, gas phase, atoms numbered as in the SMILES, hydrogens last)

**O[C@@H]1CCOC1**

{"bond": "O1-C2", "length_angstrom": 1.417}
{"bond": "C2-C3", "length_angstrom": 1.535}
{"bond": "C3-C4", "length_angstrom": 1.542}
{"bond": "C4-O5", "length_angstrom": 1.429}
{"bond": "O5-C6", "length_angstrom": 1.421}
{"bond": "C6-C2", "length_angstrom": 1.517}

{"angle": "O1-C2-C3", "value_degrees": 112.1}
{"angle": "O1-C2-C6", "value_degrees": 110.7}
{"angle": "C3-C2-C6", "value_degrees": 101.2}
{"angle": "C2-C3-C4", "value_degrees": 103.3}
{"angle": "C3-C4-O5", "value_degrees": 106.2}
{"angle": "C4-O5-C6", "value_degrees": 105.3}
{"angle": "O5-C6-C2", "value_degrees": 102.9}

**CN(C)C=[N+]=[N-]**

{"bond": "C1-N2", "length_angstrom": 1.457}
{"bond": "N2-C3", "length_angstrom": 1.457}
{"bond": "N2-C4", "length_angstrom": 1.415}
{"bond": "C4=N5", "length_angstrom": 1.305}
{"bond": "N5=N6", "length_angstrom": 1.143}

{"angle": "C1-N2-C3", "value_degrees": 111.5}
{"angle": "C1-N2-C4", "value_degrees": 113.3}
{"angle": "C3-N2-C4", "value_degrees": 113.3}
{"angle": "N2-C4-N5", "value_degrees": 118.4}
{"angle": "C4-N5-N6", "value_degrees": 174.6}